**Proton affinities, calculated (isolated molecules, 298.15 K, from a machine-learned potential, ±2 kJ/mol)**

CCC1CCC(OC)C1:

ion formed: atom; proton affinity (kJ/mol)
CCC1CCC([OH+]C)C1: O; 836

C=CCC(C)(C)C(=O)O:

C=CCC(C)(C)C(O)=[OH+]: O; 846

CSC1CC(=O)OC1=O:

CSC1CC(=[OH+])OC1=O: O; 798
CSC1CC(=O)OC1=[OH+]: O; 796
C[SH+]C1CC(=O)OC1=O: S; 772

ON=Cc1nccs1:

ON=Cc1[nH+]ccs1: N; 911
O[NH+]=Cc1nccs1: N; 887

N#CCC(O)(C#N)CF:

N#CC(O)(CF)CC#[NH+]: N; 768
N#CCC(O)(C#[NH+])CF: N; 754
N#CCC([OH2+])(C#N)CF: O; 684